**Bonds broken and formed (calculated, isolated molecules, 298.15 K, bond dissociation enthalpies in kcal/mol, from a machine-learned potential, ±0.5 kcal/mol)**

CC(=O)OCNCO + methane (C) → ethane (CC) + O=COCNCO: ΔH 10.1 kcal/mol
  broken: C-C in CC(=O)OCNCO 93.1, C-H in methane (C) 104.7
  formed: C-C in ethane (CC) 90.0, C-H in O=COCNCO 97.7